Conformers (calculated, isolated molecules, atoms numbered as in the SMILES, hydrogens last, ±0.4 kJ/mol)

**CC(C)(C)COC(=O)[C@H](N)F**

conformer	shape	energy above the lowest (kJ/mol)
1	C1-C2-C5-O6 -61°; C2-C5-O6-C7 180°; C5-O6-C7-O8 2°; O6-C7-C9-N10 -149°; C7-C9-N10-H24 -173°	0.0
2	C1-C2-C5-O6 -179°; C2-C5-O6-C7 -105°; C5-O6-C7-O8 0°; O6-C7-C9-N10 -144°; C7-C9-N10-H24 -50°	1.4
3	C1-C2-C5-O6 -178°; C2-C5-O6-C7 -104°; C5-O6-C7-O8 -2°; O6-C7-C9-N10 53°; C7-C9-N10-H24 176°	2.5
4	C1-C2-C5-O6 61°; C2-C5-O6-C7 -178°; C5-O6-C7-O8 -1°; O6-C7-C9-N10 53°; C7-C9-N10-H24 177°	2.6

**CC(C)(C)COC(=O)[C@H](N)[N+](=O)[O-]**

conformer	shape	energy above the lowest (kJ/mol)
1	C1-C2-C5-O6 -65°; C2-C5-O6-C7 103°; C5-O6-C7-O8 1°; O6-C7-C9-N10 -132°; C7-C9-N10-H26 -48°	0.0
2	C1-C2-C5-O6 -61°; C2-C5-O6-C7 176°; C5-O6-C7-O8 3°; O6-C7-C9-N10 -133°; C7-C9-N10-H26 -49°	1.2
3	C1-C2-C5-O6 178°; C2-C5-O6-C7 145°; C5-O6-C7-O8 4°; O6-C7-C9-N10 -136°; C7-C9-N10-H26 -48°	2.0
4	C1-C2-C5-O6 -61°; C2-C5-O6-C7 -175°; C5-O6-C7-O8 -3°; O6-C7-C9-N10 62°; C7-C9-N10-H26 -59°	3.7

**CC(C)[C@H](N)C(=O)OCC(C)(C)C**

conformer	shape	energy above the lowest (kJ/mol)
1	C1-C2-C4-N5 -68°; C2-C4-N5-H22 -81°; C2-C4-C6-O7 103°; C4-C6-O8-C9 177°; C6-O8-C9-C10 -107°	0.0
2	C1-C2-C4-N5 -63°; C2-C4-N5-H22 170°; C2-C4-C6-O7 79°; C4-C6-O8-C9 177°; C6-O8-C9-C10 -173°	1.3
3	C1-C2-C4-N5 -59°; C2-C4-N5-H22 98°; C2-C4-C6-O7 133°; C4-C6-O8-C9 180°; C6-O8-C9-C10 -170°; hydrogen bond N5-H···O7 2.17 Å	2.1
4	C1-C2-C4-N5 174°; C2-C4-N5-H22 173°; C2-C4-C6-O7 57°; C4-C6-O8-C9 -173°; C6-O8-C9-C10 -110°	5.9